**Heats of reaction, computed (gas phase, 298.15 K, from a machine-learned potential, ±3 kJ/mol)**

| reaction | type | heat of reaction (kJ/mol) |
| --- | --- | --- |
| c1ccc(N2CC2)cc1 + nitric acid, O[N+](=O)[O-] → O=[N+]([O-])c1ccccc1N1CC1 + water, O | nitration of the aromatic ring with nitric acid | -110 |
| c1ccc(N2CC2)cc1 + chlorine, ClCl → Clc1cccc(N2CC2)c1 + hydrogen chloride, Cl | chlorination of the aromatic ring | -124 |